# Calculated bonds broken and formed (gas phase, 298.15 K, bond dissociation enthalpies in kJ/mol, machine-learned potential, ±2 kJ/mol)

C=Cc1csc(C#N)n1 + chloromethane (CCl) → methane (C) + C=Cc1nc(C#N)sc1Cl
Broken: H-C in C=Cc1csc(C#N)n1 497, C-Cl in chloromethane (CCl) 350
Formed: H-C in methane (C) 438, C-Cl in C=Cc1nc(C#N)sc1Cl 409
ΔH = 847 - 847 = 0 kJ/mol

C#CC(C)CC=O + bromine (BrBr) → O=CBr + C#CC(C)CBr
Broken: C-C in C#CC(C)CC=O 354, Br-Br in bromine (BrBr) 192
Formed: C-Br in O=CBr 283, C-Br in C#CC(C)CBr 301
ΔH = 546 - 584 = -38 kJ/mol

N#CCCCCCS + water (O) → OCCCS + CCC#N
Broken: C-C in N#CCCCCCS 379, O-H in water (O) 496
Formed: C-O in OCCCS 394, C-H in CCC#N 430
ΔH = 875 - 824 = 51 kJ/mol

COC(=O)C1CC1(C)N + hydrogen chloride (Cl) → NCl + COC(=O)C1CC1C
Broken: N-C in COC(=O)C1CC1(C)N 397, Cl-H in hydrogen chloride (Cl) 431
Formed: N-Cl in NCl 256, C-H in COC(=O)C1CC1C 445
ΔH = 828 - 701 = 127 kJ/mol

CCCOC(=O)C(O)O + water (O) → O=C(OCCCO)C(O)O + hydrogen ([H][H])
Broken: C-H in CCCOC(=O)C(O)O 426, O-H in water (O) 496
Formed: C-O in O=C(OCCCO)C(O)O 399, H-H in hydrogen ([H][H]) 435
ΔH = 922 - 834 = 88 kJ/mol